**Computed reaction energies (gas phase, 298.15 K, from a machine-learned potential, ±0.03 eV)**

{"reaction": "CN(C)COC(=O)CO + ClCl (chlorine) ⇌ CN(C)COC(=O)C(O)Cl + Cl (hydrogen chloride)", "type": "chlorination of a saturated carbon", "delta_h_ev": -1.322, "gibbs_energy_of_reaction_ev": -1.280}
{"reaction": "CSCC(C)CC#N + C (methane) ⇌ C#N (hydrogen cyanide) + CCC(C)CSC", "type": "exchange of groups with methane", "delta_h_ev": 0.499, "gibbs_energy_of_reaction_ev": 0.471}
{"reaction": "CSC1CC(=O)N(C(C)(C)C)C1 + ClCl (chlorine) ⇌ CSC1CC(=O)N(C(C)(C)C)C1Cl + Cl (hydrogen chloride)", "type": "chlorination of a saturated carbon", "delta_h_ev": -1.501, "gibbs_energy_of_reaction_ev": -1.462}
{"reaction": "C=CC(=O)CCC(=O)CO + NO (hydroxylamine) ⇌ C=CC(=O)CCC(CO)=NO + O (water)", "type": "oxime formation", "delta_h_ev": -0.363, "gibbs_energy_of_reaction_ev": -0.279}